Table of single atoms of F and Li, Li11F11, computed

Start (Å):
F (-3.97, -2.52, 0.00); Li (-2.04, -2.69, -0.02); F (-0.29, -2.60, 0.04); Li (1.78, -2.54, -0.01); F (3.49, -2.62, 0.02); Li (3.86, -1.09, 0.06); F (4.00, 0.65, -0.02); Li (3.91, 2.58, -0.02); F (2.12, 2.50, -0.06); Li (0.34, 2.60, 0.09); F (-1.70, 2.58, -0.07); Li (-3.57, 2.59, 0.06); F (-3.83, 1.14, 0.07); Li (-3.95, -0.80, -0.06); F (-3.98, -2.67, -1.89); Li (-3.90, -2.56, -3.96); F (-3.82, 2.52, -1.88); Li (-3.92, 2.66, -4.00); F (3.91, -2.63, -1.94); Li (3.89, -2.59, -3.91); F (3.78, 2.56, -1.98); Li (4.01, 2.64, -3.95)

Relaxed: Li11F11
Energy released: 1834 kJ/mol, ±2%

Relaxed positions (Å):
F -2.02 -2.50 1.43
Li -1.99 -2.92 -0.22
F -1.01 -3.13 -1.73
Li 0.45 -2.07 -1.79
F 2.09 -2.08 -1.24
Li 2.99 -0.45 -1.42
F 2.14 0.91 -2.14
Li 0.28 1.21 -2.46
F -0.48 -0.54 -2.33
Li -1.69 0.32 -0.98
F -1.17 1.92 -1.54
Li -1.16 2.38 0.35
F -1.71 0.74 0.80
Li -2.42 -0.86 1.08
F -2.71 -1.22 -0.88
Li -1.86 -1.71 -2.36
F -0.41 3.91 0.05
Li -0.39 3.59 -1.65
F 4.43 -1.01 -0.59
Li 3.57 -2.44 -0.38
F 0.81 3.10 -2.89
Li 2.37 2.57 -2.51